# Computed electron affinities of radicals (gas phase, 298.15 K, ±1.9 kJ/mol)

radical: anion; electron affinity (kJ/mol)
[NH]N1CC(F)CC1=O: [NH-]N1CC(F)CC1=O; 109.8
[NH]Cc1nsc(F)n1: [NH-]Cc1nsc(F)n1; 125.8
[NH]C=C[SiH3]: [NH-]C=C[SiH3]; 177.3
[CH2]C(=O)CPCC(=C)C: C=C(C)CPCC([CH2-])=O; 202.0
O=C[CH]CC(F)F: O=C[CH-]CC(F)F; 215.2
C=C(C)CP[CH]C(C)=O: C=C(C)CP[CH-]C(C)=O; 218.6
NN1CC(F)[CH]C1=O: NN1CC(F)[CH-]C1=O; 218.9
[O]B(O)C1COOC1: [O-]B(O)C1COOC1; 336.4